## Computed enthalpies of isomers (isolated molecules, 298.15 K)

### C7H9NO2 (±0.02 eV)

isomer,ΔH relative to the lowest isomer listed (eV)
C#CCN(C=O)C[C@@H]1CO1,2.697
Cc1ccc(NO)c(O)c1,1.097
COCc1ccc(C=O)[nH]1,0.374
COCc1cc[nH]c(=O)c1,0.000

### C6H8O2 (±0.008 eV)

isomer,ΔH relative to the lowest isomer listed (eV)
O=C=C/C=C/CCO,0.002
O=C=C/C=C\CCO,0.000

### C11H19NO7S3 (±0.014 eV)

isomer,ΔH relative to the lowest isomer listed (eV)
COC(=O)NS(=O)(=O)[C@@]12CCC[C@H]1OC[C@@H](S(C)(=O)=O)CS2,0.213
COC(=O)NS(=O)(=O)[C@@]12CCC[C@H]1OC[C@H](S(C)(=O)=O)CS2,0.159
COC(=O)NS(=O)(=O)[C@@]12CCC[C@@H]1OC[C@H](S(C)(=O)=O)CS2,0.148
COC(=O)NS(=O)(=O)[C@@]12CCC[C@@H]1OC[C@@H](S(C)(=O)=O)CS2,0.000